# Bond dissociation enthalpies (computed, isolated molecules, 298.15 K, some bonds left out, from a machine-learned potential, ±2 kJ/mol)

## Cc1cccc(CCC2CC2)c1

bond: radicals formed; bond dissociation enthalpy (kJ/mol)
C-H: Cc1[c]ccc(CCC2CC2)c1 + hydrogen atom, [H]; 472
C-H: Cc1cc[c]c(CCC2CC2)c1 + hydrogen atom, [H]; 472
C-H: Cc1[c]c(CCC2CC2)ccc1 + hydrogen atom, [H]; 470
C-H: Cc1c[c]cc(CCC2CC2)c1 + hydrogen atom, [H]; 470
C-H: Cc1cccc(CCC2[CH]C2)c1 + hydrogen atom, [H]; 455
C-H: Cc1cccc(CC[C]2CC2)c1 + hydrogen atom, [H]; 445
C-C: methyl radical, [CH3] + [c]1cccc(CCC2CC2)c1; 430
C-C: Cc1c[c]ccc1 + [CH2]CC1CC1; 430
C-C: [CH2]Cc1cccc(C)c1 + [CH]1CC1; 414
C-H: Cc1cccc(C[CH]C2CC2)c1 + hydrogen atom, [H]; 408
C-H: [CH2]c1cccc(CCC2CC2)c1 + hydrogen atom, [H]; 374
C-H: Cc1cccc([CH]CC2CC2)c1 + hydrogen atom, [H]; 369
C-C: [CH2]c1cccc(C)c1 + [CH2]C1CC1; 313

## O=[N+]([O-])CCC(Cl)C1CC1

C-H: O=[N+]([O-])CCC(Cl)C1[CH]C1 + hydrogen atom, [H]; 458
C-H: O=[N+]([O-])CCC(Cl)[C]1CC1 + hydrogen atom, [H]; 446
C-H: O=[N+]([O-])C[CH]C(Cl)C1CC1 + hydrogen atom, [H]; 419
C-C: O=[N+]([O-])CC[CH]Cl + [CH]1CC1; 413
C-H: O=[N+]([O-])[CH]CC(Cl)C1CC1 + hydrogen atom, [H]; 405
C-H: O=[N+]([O-])CC[C](Cl)C1CC1 + hydrogen atom, [H]; 395
C-C: [CH2][N+](=O)[O-] + [CH2]C(Cl)C1CC1; 382
C-C: [CH2]C[N+](=O)[O-] + Cl[CH]C1CC1; 369
C-Cl: O=[N+]([O-])CC[CH]C1CC1 + chlorine atom, [Cl]; 350
C-N: O=[N+][O-] + [CH2]CC(Cl)C1CC1; 261

## NS(=O)(=O)c1cscn1

C-H: NS(=O)(=O)c1[c]scn1 + hydrogen atom, [H]; 507
C-H: NS(=O)(=O)c1cs[c]n1 + hydrogen atom, [H]; 471
N-H: [NH]S(=O)(=O)c1cscn1 + hydrogen atom, [H]; 454
C-S: N[S](=O)=O + [c]1cscn1; 356

## OCCC1=NOCC1

C-C: [CH2]CO + [C]1=NOCC1; 454
O-H: [O]CCC1=NOCC1 + hydrogen atom, [H]; 450
C-O: hydroxyl radical, [OH] + [CH2]CC1=NOCC1; 406
C-H: O[CH]CC1=NOCC1 + hydrogen atom, [H]; 399
C-H: OCCC1=NO[CH]C1 + hydrogen atom, [H]; 390
C-H: OC[CH]C1=NOCC1 + hydrogen atom, [H]; 367
C-H: OCCC1=NOC[CH]1 + hydrogen atom, [H]; 352
C-C: [CH2]O + [CH2]C1=NOCC1; 314

## propargylbenzene, C#CCc1ccccc1

C-H: [C]#CCc1ccccc1 + hydrogen atom, [H]; 556
C-H: C#CCc1cc[c]cc1 + hydrogen atom, [H]; 473
C-H: C#CCc1[c]cccc1 + hydrogen atom, [H]; 472
C-H: C#CCc1c[c]ccc1 + hydrogen atom, [H]; 469
C-C: [C]#C + benzyl radical, [CH2]c1ccccc1; 467
C-C: C#C[CH2] + phenyl radical, [c]1ccccc1; 378
C-H: C#C[CH]c1ccccc1 + hydrogen atom, [H]; 330

## CC(CC(=O)O)[N+](=O)[O-]

O-H: CC(CC([O])=O)[N+](=O)[O-] + hydrogen atom, [H]; 467
C-O: CC(C[C]=O)[N+](=O)[O-] + hydroxyl radical, [OH]; 463
C-H: [CH2]C(CC(=O)O)[N+](=O)[O-] + hydrogen atom, [H]; 435
C-H: CC([CH]C(=O)O)[N+](=O)[O-] + hydrogen atom, [H]; 405
C-H: C[C](CC(=O)O)[N+](=O)[O-] + hydrogen atom, [H]; 397
C-C: [CH2]C(C)[N+](=O)[O-] + O=[C]O; 391
C-C: methyl radical, [CH3] + O=C(O)C[CH][N+](=O)[O-]; 377
C-C: C[CH][N+](=O)[O-] + [CH2]C(=O)O; 345
C-N: C[CH]CC(=O)O + O=[N+][O-]; 258

## C=Cc1ccc2c(OC(C)=O)c[nH]c2c1

C-H: C=Cc1ccc2c(OC(C)=O)[c][nH]c2c1 + hydrogen atom, [H]; 501
C-C: vinyl radical, [CH]=C + CC(=O)Oc1c[nH]c2c[c]ccc12; 485
C-H: C=Cc1[c]cc2c(OC(C)=O)c[nH]c2c1 + hydrogen atom, [H]; 474
C-H: C=Cc1[c]c2[nH]cc(OC(C)=O)c2cc1 + hydrogen atom, [H]; 474
C-H: C=Cc1c[c]c2c(OC(C)=O)c[nH]c2c1 + hydrogen atom, [H]; 474
C-H: [CH]=Cc1ccc2c(OC(C)=O)c[nH]c2c1 + hydrogen atom, [H]; 463
C-O: C=Cc1ccc2[c]c[nH]c2c1 + CC([O])=O; 437
C-H: C=[C]c1ccc2c(OC(C)=O)c[nH]c2c1 + hydrogen atom, [H]; 429
C-H: [CH2]C(=O)Oc1c[nH]c2cc(C=C)ccc12 + hydrogen atom, [H]; 408
C-C: C=Cc1ccc2c(O[C]=O)c[nH]c2c1 + methyl radical, [CH3]; 397
N-H: C=Cc1ccc2c(c1)[N]C=C2OC(C)=O + hydrogen atom, [H]; 366
C-O: C=Cc1ccc2c([O])c[nH]c2c1 + acetyl radical, C[C]=O; 280